Tautomeric equilibria (calculated, gas phase, 298.15 K, ±2 kJ/mol)

tautomer A: tautomer B, ΔH (A to B) (kJ/mol), ΔG (A to B) (kJ/mol)
CCS(=O)(=O)NCN=C(C)O: CCS(=O)(=O)NCNC(C)=O, -64.1, -65.3
C=C(O)NCNS(=O)(=O)CC: CCS(=O)(=O)NCNC(C)=O, -107.7, -110.8
CCS(=O)(=O)NC=[N+]([O-])O: CCS(=O)(=O)NC[N+](=O)[O-], -51.5, -48.7
CN(C)CNS(=O)(=O)C=CO: CN(C)CNS(=O)(=O)CC=O, -7.6, -11.5
CN(C)CS(=O)(=O)NC=C(O)O: CN(C)CS(=O)(=O)NCC(=O)O, -78.1, -76.5